**Computed geometry (isolated molecules, Å, at the energy minimum)**

**OC[C@H]1C[C@@H]2CNC[C@H]2N1, C7H14N2O**

24
OC[C@H]1C[C@@H]2CNC[C@H]2N1
H 2.3266 0.0154 0.1476
C -1.7362 1.1906 -0.9505
C 0.8591 -1.4459 0.0093
C -0.6002 -1.2474 -0.5063
O 0.2403 -1.7658 2.3213
H -1.2858 -1.9295 -0.0080
H 0.2115 2.3661 1.0788
H 0.5221 -3.3071 1.0404
H 1.4735 -1.8879 -0.7824
H -1.0672 3.1044 -1.3807
H 0.7378 0.7940 -1.4681
H 0.9430 2.9859 -0.4085
H -1.0933 0.3043 0.8725
H -2.7818 1.1680 -0.6488
N -1.1225 2.4986 -0.5773
H -1.6824 1.0017 -2.0272
H 0.5206 -0.8430 2.3442
C -0.8635 0.2138 -0.1929
C 0.5043 0.8261 -0.3909
N 1.3453 -0.0806 0.3699
C 0.9546 -2.3275 1.2414
C 0.2322 2.2646 -0.0083
H -0.6469 -1.4293 -1.5809
H 2.0089 -2.4695 1.5054

Rotational constants (GHz): 2.816, 0.888, 0.826

**OC[C@H]1C[C@@H]2CNC[C@@H]2N1, C7H14N2O**

24
OC[C@H]1C[C@@H]2CNC[C@@H]2N1
H -1.0115 1.0036 2.5286
H 0.6898 -0.7799 -2.9560
H 2.3005 -0.4464 1.7845
H -2.0407 -0.9897 -2.5246
H 1.4086 1.6611 2.5920
C 0.8861 -0.4157 0.1583
H 1.2084 -1.4316 -0.0641
N 0.7131 0.3319 -1.0980
H -2.4291 -0.0775 -0.0725
C 1.8476 0.2890 1.1061
C -1.4300 0.3595 -0.0511
H 0.0856 -0.3115 2.9979
C -0.1757 0.3901 2.1939
H -1.5216 1.4011 0.2591
H -0.9133 -1.8492 -1.4711
N 0.9610 1.2214 1.7998
H -0.8485 -1.3826 1.1261
H 2.6452 0.8116 0.5788
H -0.9657 1.1368 -2.0552
H 0.9692 1.2957 -0.9187
C -0.4842 -0.3807 0.9071
C -1.0161 -0.9957 -2.1543
C -0.7239 0.2956 -1.4054
O -0.1547 -1.1370 -3.2614

Rotational constants (GHz): 2.996, 0.926, 0.807

**OC[C@H]1C[C@@H]2OCC[C@]2(Cl)N1, C7H12ClNO2**

23
OC[C@H]1C[C@@H]2OCC[C@]2(Cl)N1
H -1.8733 -2.5715 -1.0925
N -0.6131 0.5342 -0.6076
H 2.3964 -0.3922 0.2534
H -0.8567 -0.4902 -2.6543
H 0.8724 -1.7422 -1.0976
H 0.0884 2.8152 0.6433
O -1.1581 -1.4032 -2.5787
Cl 1.6645 1.4053 -1.7274
C 0.7939 2.0038 0.8140
O 1.0819 -0.1040 1.8186
H -2.7453 -1.0489 -1.2985
C -0.8902 -0.8619 -0.2329
C 0.4916 1.1757 2.0533
C 0.7153 0.9303 -0.2551
H -0.5865 1.0599 2.1995
H -1.4093 -0.9216 0.7298
H -1.3221 1.1993 -0.3416
H 0.5432 -2.3195 0.5513
C 0.5084 -1.4578 -0.1098
H 1.8018 2.4115 0.8522
C -1.7513 -1.5098 -1.3051
H 0.9227 1.5894 2.9622
C 1.3255 -0.3018 0.4235

Rotational constants (GHz): 1.332, 0.875, 0.653

**OC[C@H]1CC[C@H](C(F)F)[C@H]2CNCN[C@@H]12, C10H18F2N2O**

33
OC[C@H]1CC[C@H](C(F)F)[C@H]2CNCN[C@@H]12
F 0.5626 -2.7262 -2.9111
H -1.5726 -0.5730 -2.2175
H 1.5551 0.7624 0.4109
H -1.6987 2.8005 1.1315
C -0.2876 -1.0325 0.2815
C 1.3088 0.3265 2.3793
F 0.7724 -3.4722 -0.8769
C -1.2229 2.7776 0.1433
O 0.0177 3.4536 0.1684
H -2.1473 0.9561 -0.4086
H 1.2797 -0.9420 -1.2077
C -0.5254 -0.2583 -2.1468
H 0.3772 -2.7391 1.4769
H 1.0938 -1.4970 3.2787
H 2.4032 0.2571 2.3465
H -0.9905 1.8306 -2.4107
H -1.0545 0.4565 1.6129
C -0.4361 0.4417 0.7152
H -1.8635 3.3320 -0.5433
N 0.6573 -0.9711 2.5355
H 0.5970 2.8865 0.6975
C 0.0667 -2.6001 -1.6500
H -0.9710 -2.9384 -1.6653
H -1.2769 -1.4984 0.3534
C 0.6767 -1.7129 1.2841
H 1.6841 -1.7535 0.8435
N 0.8768 0.9664 1.1346
C -1.1182 1.3290 -0.3236
H 0.5614 1.5438 -1.6608
C 0.2093 -1.1755 -1.1678
H -0.0913 -0.3730 -3.1387
C -0.4726 1.1917 -1.6937
H 1.0293 0.9514 3.2286

Rotational constants (GHz): 0.858, 0.459, 0.327